## Conformers, calculated (isolated molecules, atoms numbered as in the SMILES, hydrogens last, machine-learned potential, ±0.4 kJ/mol)

### CC(C)c1coc(C=O)n1

conformer	shape	energy above the lowest (kJ/mol)
1	C1-C2-C4-C5 118°; O6-C7-C8-O9 0°	0.00
2	C1-C2-C4-C5 -62°; O6-C7-C8-O9 0°	6.37
3	C1-C2-C4-C5 118°; O6-C7-C8-O9 -180°	8.25
4	C1-C2-C4-C5 -62°; O6-C7-C8-O9 180°	15.01

19
CC(C)c1coc(C=O)n1 conformer 1, 0.00 kJ/mol
C 1.330 -1.141 1.389
C -0.068 -0.534 1.292
C -0.154 0.758 2.100
C -0.428 -0.284 -0.135
C -1.434 -0.799 -0.886
O -1.364 -0.274 -2.141
C -0.300 0.549 -2.086
C 0.099 1.308 -3.280
O -0.476 1.244 -4.339
N 0.296 0.590 -0.934
H 1.585 -1.341 2.429
H 2.066 -0.448 0.981
H 1.396 -2.074 0.831
H -0.792 -1.250 1.688
H 0.100 0.571 3.142
H 0.546 1.493 1.702
H -1.155 1.186 2.060
H -2.227 -1.498 -0.698
H 0.980 1.944 -3.114

19
CC(C)c1coc(C=O)n1 conformer 2, 6.37 kJ/mol
C -0.300 -1.544 1.699
C -0.457 -1.202 0.219
C -1.921 -1.284 -0.207
C 0.122 0.144 -0.089
C -0.232 1.373 0.372
O 0.584 2.307 -0.187
C 1.407 1.590 -0.973
C 2.453 2.265 -1.754
O 2.639 3.457 -1.740
N 1.186 0.309 -0.960
H -0.870 -0.848 2.316
H 0.743 -1.494 2.008
H -0.671 -2.549 1.898
H 0.121 -1.916 -0.369
H -2.316 -2.283 -0.023
H -2.526 -0.575 0.360
H -2.038 -1.057 -1.265
H -0.981 1.736 1.051
H 3.057 1.571 -2.355

19
CC(C)c1coc(C=O)n1 conformer 3, 8.25 kJ/mol
C -0.314 0.688 -2.113
C 0.770 0.184 -1.162
C 1.667 1.332 -0.704
C 0.151 -0.493 0.015
C 0.253 -1.779 0.437
O -0.498 -1.930 1.563
C -1.028 -0.698 1.768
C -1.907 -0.568 2.945
O -2.453 0.460 3.257
N -0.681 0.187 0.891
H 0.137 1.182 -2.973
H -0.954 1.405 -1.599
H -0.937 -0.130 -2.471
H 1.380 -0.559 -1.682
H 2.120 1.825 -1.564
H 2.464 0.976 -0.052
H 1.080 2.066 -0.155
H 0.775 -2.647 0.080
H -2.025 -1.500 3.519

19
CC(C)c1coc(C=O)n1 conformer 4, 15.01 kJ/mol
C 1.304 -1.621 1.035
C 1.253 -0.293 0.283
C 2.057 -0.368 -1.013
C -0.160 0.125 0.018
C -1.128 -0.492 -0.713
O -2.256 0.265 -0.669
C -1.910 1.325 0.103
C -2.968 2.326 0.327
O -2.817 3.318 0.994
N -0.689 1.295 0.534
H 2.334 -1.884 1.273
H 0.886 -2.423 0.424
H 0.737 -1.572 1.963
H 1.678 0.487 0.916
H 3.097 -0.617 -0.803
H 1.653 -1.138 -1.671
H 2.031 0.581 -1.547
H -1.179 -1.401 -1.282
H -3.921 2.087 -0.171

### CC(C)c1coc(Cl)n1

conformer	shape	energy above the lowest (kJ/mol)
1	C1-C2-C4-C5 -119°	0.00
2	C1-C2-C4-C5 -62°	7.69

17
CC(C)c1coc(Cl)n1 conformer 1, 0.00 kJ/mol
C 0.831 1.100 1.337
C 0.389 -0.263 0.809
C 1.584 -1.050 0.275
C -0.646 -0.101 -0.254
C -1.922 -0.537 -0.306
O -2.473 -0.134 -1.502
C -1.467 0.530 -2.094
Cl -1.791 1.185 -3.619
N -0.366 0.596 -1.436
H 1.579 0.979 2.119
H -0.010 1.658 1.747
H 1.267 1.688 0.530
H -0.072 -0.827 1.624
H 1.282 -2.037 -0.075
H 2.335 -1.173 1.054
H 2.038 -0.517 -0.559
H -2.559 -1.098 0.350

17
CC(C)c1coc(Cl)n1 conformer 2, 7.69 kJ/mol
C -0.844 -1.734 0.112
C 0.370 -0.834 -0.116
C 0.745 -0.792 -1.596
C 0.134 0.542 0.423
C -0.786 1.469 0.075
O -0.603 2.583 0.861
C 0.433 2.242 1.642
Cl 0.948 3.400 2.761
N 0.922 1.069 1.451
H -0.635 -2.748 -0.227
H -1.704 -1.363 -0.446
H -1.114 -1.771 1.166
H 1.213 -1.233 0.449
H 1.612 -0.156 -1.764
H -0.083 -0.400 -2.189
H 0.974 -1.793 -1.959
H -1.582 1.520 -0.644

### CC(C)c1coc(N)n1

conformer	shape	energy above the lowest (kJ/mol)
1	C1-C2-C4-C5 -4°; O6-C7-N8-H18 163°	0.00
2	C1-C2-C4-C5 119°; O6-C7-N8-H18 -163°	0.54

19
CC(C)c1coc(N)n1 conformer 1, 0.00 kJ/mol
C -0.303 -0.348 -2.326
C 0.505 -0.565 -1.054
C 1.856 0.144 -1.130
C -0.245 -0.117 0.154
C -1.447 0.484 0.259
O -1.700 0.712 1.603
C -0.610 0.217 2.216
N -0.557 0.368 3.576
N 0.288 -0.290 1.439
H -1.256 -0.876 -2.291
H -0.505 0.714 -2.474
H 0.251 -0.705 -3.193
H 0.693 -1.636 -0.933
H 2.418 -0.000 -0.210
H 1.711 1.215 -1.278
H 2.442 -0.241 -1.964
H -2.206 0.799 -0.430
H 0.118 -0.238 4.008
H -1.454 0.365 4.030

19
CC(C)c1coc(N)n1 conformer 2, 0.54 kJ/mol
C 1.761 0.979 -0.897
C 0.486 0.221 -1.264
C 0.813 -1.208 -1.692
C -0.467 0.215 -0.116
C -1.717 0.706 -0.028
O -2.193 0.447 1.248
C -1.170 -0.192 1.841
N -1.388 -0.635 3.118
N -0.119 -0.366 1.112
H 1.540 2.008 -0.617
H 2.251 0.494 -0.054
H 2.453 0.990 -1.739
H -0.006 0.735 -2.092
H 1.279 -1.745 -0.866
H 1.503 -1.205 -2.536
H -0.087 -1.747 -1.982
H -2.378 1.227 -0.692
H -0.536 -0.854 3.604
H -2.026 -0.071 3.652